Reaction energies (calculated, isolated molecules, 298.15 K, from a machine-learned potential, ±0.03 eV)

reaction	type	reaction enthalpy (eV)
CC(N=O)c1ccc(Cl)cc1[N+](=O)[O-] + water (O) = CC(N=O)c1ccc(Cl)cc1 + nitric acid (O[N+](=O)[O-])	reverse of the nitration of the aromatic ring with nitric acid	1.116
CCN=O + Cc1ccc(Cl)cc1 = CC(N=O)c1ccc(Cl)cc1 + methane (C)	reverse of the exchange of groups with methane	-0.150
CC(N=O)c1ccc(Cl)c(Cl)c1 + hydrogen chloride (Cl) = CC(N=O)c1ccc(Cl)cc1 + chlorine (ClCl)	reverse of the chlorination of the aromatic ring	1.171
CC(Cl)(N=O)c1ccc(Cl)cc1 + hydrogen chloride (Cl) = CC(N=O)c1ccc(Cl)cc1 + chlorine (ClCl)	reverse of the chlorination of a saturated carbon	1.236
ClC1(c2ccon2)CCC1 + hydrogen chloride (Cl) = c1cc(C2CCC2)no1 + chlorine (ClCl)	reverse of the chlorination of a saturated carbon	1.347
Clc1cc(C2CCC2)no1 + hydrogen chloride (Cl) = c1cc(C2CCC2)no1 + chlorine (ClCl)	reverse of the chlorination of the aromatic ring	1.142
CCCCc1ccon1 = c1cc(C2CCC2)no1 + hydrogen ([H][H])	reverse of the opening of the four-membered ring with hydrogen	1.482
O=[N+]([O-])c1cc(C2CCC2)no1 + water (O) = c1cc(C2CCC2)no1 + nitric acid (O[N+](=O)[O-])	reverse of the nitration of the aromatic ring with nitric acid	0.937
propyne (C#CC) + CSCC(C)(Sc1nnno1)P(C)C = C#CCSCC(C)(Sc1nnno1)P(C)C + methane (C)	reverse of the exchange of groups with methane	-0.080
C#CC(Cl)SCC(C)(Sc1nnno1)P(C)C + hydrogen chloride (Cl) = C#CCSCC(C)(Sc1nnno1)P(C)C + chlorine (ClCl)	reverse of the chlorination of a saturated carbon	1.084
C#CCSCC(C)(Sc1nnno1)P(C)CCl + hydrogen chloride (Cl) = C#CCSCC(C)(Sc1nnno1)P(C)C + chlorine (ClCl)	reverse of the chlorination of a saturated carbon	1.131
C#CCSCC + CC(Sc1nnno1)P(C)C = C#CCSCC(C)(Sc1nnno1)P(C)C + methane (C)	reverse of the exchange of groups with methane	-0.083
CN(C)c1cc(C(Br)CBr)n[nH]1 = C=Cc1cc(N(C)C)[nH]n1 + bromine (BrBr)	reverse of the addition of bromine to the C=C bond	1.139
CC(Cl)c1cc(N(C)C)[nH]n1 = C=Cc1cc(N(C)C)[nH]n1 + hydrogen chloride (Cl)	reverse of the addition of hydrogen chloride to the C=C bond	0.608
C=Cc1n[nH]c(N(C)C)c1[N+](=O)[O-] + water (O) = C=Cc1cc(N(C)C)[nH]n1 + nitric acid (O[N+](=O)[O-])	reverse of the nitration of the aromatic ring with nitric acid	1.127
CC(Cl)c1nc(C#N)c[nH]1 + hydrogen chloride (Cl) = CCc1nc(C#N)c[nH]1 + chlorine (ClCl)	reverse of the chlorination of a saturated carbon	1.301
CCc1nc(C(N)=O)c[nH]1 = CCc1nc(C#N)c[nH]1 + water (O)	reverse of the addition of water to the C≡N bond	0.985
CCc1nc(C#N)c(Cl)[nH]1 + hydrogen chloride (Cl) = CCc1nc(C#N)c[nH]1 + chlorine (ClCl)	reverse of the chlorination of the aromatic ring	1.091
hydrogen cyanide (C#N) + CCc1nc(C)c[nH]1 = CCc1nc(C#N)c[nH]1 + methane (C)	reverse of the exchange of groups with methane	-0.336
CC(=O)Nc1cnc([N+](=O)[O-])c(C)c1 + water (O) = CC(=O)Nc1cncc(C)c1 + nitric acid (O[N+](=O)[O-])	reverse of the nitration of the aromatic ring with nitric acid	1.214
CC(=O)Nc1cncc(C)c1[N+](=O)[O-] + water (O) = CC(=O)Nc1cncc(C)c1 + nitric acid (O[N+](=O)[O-])	reverse of the nitration of the aromatic ring with nitric acid	1.118
CC(=O)Nc1cnc(Cl)c(C)c1 + hydrogen chloride (Cl) = CC(=O)Nc1cncc(C)c1 + chlorine (ClCl)	reverse of the chlorination of the aromatic ring	1.353
CC(=O)Nc1cncc(CCl)c1 + hydrogen chloride (Cl) = CC(=O)Nc1cncc(C)c1 + chlorine (ClCl)	reverse of the chlorination of a saturated carbon	1.146
O=C(C=CBr)OCSCCl + hydrogen chloride (Cl) = CSCOC(=O)C=CBr + chlorine (ClCl)	reverse of the chlorination of a saturated carbon	1.165
CSCOC(=O)C(O)CBr = CSCOC(=O)C=CBr + water (O)	reverse of the addition of water to the C=C bond	0.543
CSC(Cl)OC(=O)C=CBr + hydrogen chloride (Cl) = CSCOC(=O)C=CBr + chlorine (ClCl)	reverse of the chlorination of a saturated carbon	1.215
CSCOC(=O)CC(Br)Br = CSCOC(=O)C=CBr + hydrogen bromide (Br)	reverse of the addition of hydrogen bromide to the C=C bond	0.611
O=C(OCCc1ccccc1[N+](=O)[O-])c1cccc(Cl)c1 + water (O) = O=C(OCCc1ccccc1)c1cccc(Cl)c1 + nitric acid (O[N+](=O)[O-])	reverse of the nitration of the aromatic ring with nitric acid	1.228
ethylbenzene (CCc1ccccc1) + COC(=O)c1cccc(Cl)c1 = O=C(OCCc1ccccc1)c1cccc(Cl)c1 + methane (C)	reverse of the exchange of groups with methane	-0.261
O=C(O)c1cccc(Cl)c1 + (2-hydroxyethyl)benzene (OCCc1ccccc1) = O=C(OCCc1ccccc1)c1cccc(Cl)c1 + water (O)	reverse of the hydrolysis of the C(=O)-O bond	-0.187
O=C(OCCc1ccccc1)c1cccc(Cl)c1Cl + hydrogen chloride (Cl) = O=C(OCCc1ccccc1)c1cccc(Cl)c1 + chlorine (ClCl)	reverse of the chlorination of the aromatic ring	0.960